Electron affinities of radicals (computed, gas phase, 298.15 K, ±0.019 eV)

radical	anion	electron affinity (eV)
CC[N]S(C)(=O)=O	CC[N-]S(C)(=O)=O	2.830
[CH2]S(=O)(=O)NCC	[CH2-]S(=O)(=O)NCC	2.148